## Computed isomers (gas phase, 298.15 K)

### C12H17NO2 (±3 kJ/mol)

isomer	relative enthalpy (kJ/mol)
CC(C)c1cccc(C(=O)NCCO)c1	0
COCCNC(=O)Cc1ccc(C)cc1	45
Nc1ccc([C@H](CC=O)CCCO)cc1	78

### C5H3Cl2N (±1.5 kJ/mol)

isomer	relative enthalpy (kJ/mol)
Clc1cncc(Cl)c1	0
Clc1ccncc1Cl	2

### C10H17NO4S (±1.1 kJ/mol)

isomer	relative enthalpy (kJ/mol)
COC(=O)C[C@H]1NC[C@@H]2CSCO[C@@]21OC	0
COC(=O)C[C@H]1NC[C@H]2CSCO[C@]21OC	2
COC(=O)C[C@H]1NC[C@@H]2CSCO[C@]21OC	5
COC(=O)C[C@H]1NC[C@H]2CSCO[C@@]21OC	22

### C4H8N2O2 (±0.8 kJ/mol)

isomer	relative enthalpy (kJ/mol)
O/N=C/[C@H]1CCNO1	0
O/N=C\[C@H]1CCNO1	2

### C8H11F2NO (±0.9 kJ/mol)

isomer	relative enthalpy (kJ/mol)
NC(=O)[C@H]1CCC=C[C@@H]1C(F)F	0
NC(=O)[C@H]1CCC=C[C@H]1C(F)F	6

### C5H8N2O2 (±0.8 kJ/mol)

isomer	relative enthalpy (kJ/mol)
CC(=O)N[C@H]1N[C@@H]1C=O	0
CC(=O)N[C@H]1N[C@H]1C=O	10

### C10H12O2S (±1 kJ/mol)

isomer	relative enthalpy (kJ/mol)
C=C[C@H](OC/C=C/S)c1ccco1	0
C=C[C@H](OC/C=C\S)c1ccco1	1

### C12H21N3O3Si (±1.2 kJ/mol)

isomer	relative enthalpy (kJ/mol)
COC(=O)[C@H]1c2nnoc2CNCC[C@@H]1[Si](C)(C)C	0
COC(=O)[C@H]1c2nnoc2CNCC[C@H]1[Si](C)(C)C	9